## Bond lengths and angles of O/N=C\c1cn(CCCc2ccnnn2)cn1 (calculated, isolated molecules, atoms numbered as in the SMILES, hydrogens last)

| bond | length (Å) |
| --- | --- |
| O1-N2 | 1.399 |
| N2=C3 | 1.281 |
| C3-C4 | 1.450 |
| C4:C5 | 1.378 |
| C5:N6 | 1.369 |
| N6-C7 | 1.453 |
| C7-C8 | 1.523 |
| C8-C9 | 1.532 |
| C9-C10 | 1.503 |
| C10:C11 | 1.382 |
| C11:C12 | 1.380 |
| C12:N13 | 1.336 |
| N13:N14 | 1.322 |
| N14:N15 | 1.319 |
| N6:C16 | 1.361 |
| C16:N17 | 1.309 |
| N17:C4 | 1.382 |
| N15:C10 | 1.342 |
| O1-H18 | 0.960 |
| C3-H19 | 1.081 |
| C5-H20 | 1.073 |
| C7-H21 | 1.090 |
| C7-H22 | 1.090 |
| C8-H23 | 1.090 |
| C8-H24 | 1.091 |
| C9-H25 | 1.091 |
| C9-H26 | 1.092 |
| C11-H27 | 1.080 |
| C12-H28 | 1.081 |
| C16-H29 | 1.078 |

| angle | value (degrees) |
| --- | --- |
| O1-N2-C3 | 111.2 |
| N2-C3-C4 | 128.9 |
| C3-C4-C5 | 131.4 |
| C3-C4-N17 | 118.6 |
| C5-C4-N17 | 110.0 |
| C4-C5-N6 | 105.7 |
| C5-N6-C7 | 127.0 |
| C5-N6-C16 | 106.9 |
| C7-N6-C16 | 126.0 |
| N6-C7-C8 | 113.1 |
| C7-C8-C9 | 113.7 |
| C8-C9-C10 | 112.8 |
| C9-C10-C11 | 124.3 |
| C9-C10-N15 | 115.1 |